**Computed conformers (gas phase, atoms numbered as in the SMILES, hydrogens last, ±0.1 kcal/mol)**

**C[Si](C)(C)[C@@H]1CCC[C@@H]2CCN[C@@H]21**

conformer: shape | energy above the lowest (kcal/mol)
1: C1-Si2-C5-C6 -70°; Si2 on C5 equatorial; C10 on C9 equatorial; N12 on C13 axial | 0.00
2: C1-Si2-C5-C6 44°; Si2 on C5 equatorial; C10 on C9 equatorial; N12 on C13 axial | 0.91
3: C1-Si2-C5-C6 -170° | 3.86
4: C1-Si2-C5-C6 57° | 3.95
5: C1-Si2-C5-C6 -47° | 6.45

**C[Si](C)(C)[C@@H]1CCC[C@@H]2CCN[C@H]21**

1: C1-Si2-C5-C6 78°; Si2 on C5 equatorial; C10 on C9 equatorial; N12 on C13 equatorial | 0.00
2: C1-Si2-C5-C6 81°; Si2 on C5 equatorial; C10 on C9 equatorial; N12 on C13 equatorial | 1.10
3: C1-Si2-C5-C6 51° | 6.35